Reaction enthalpies from bond strengths, computed (gas phase, 298.15 K, bond dissociation enthalpies in kJ/mol, from a machine-learned potential, ±2 kJ/mol):

CON1CC(S)CC1=O + [H][H] → C + O=C1CC(S)CN1O
Broken: C-O in CON1CC(S)CC1=O 242.4, H-H in [H][H] 435.4
Formed: C-H in C 438.0, O-H in O=C1CC(S)CN1O 335.9
ΔH = 677.8 - 773.9 = -96.1 kJ/mol